Enthalpies of isomers (calculated, isolated molecules, 298.15 K)

**C12H13NOSi (±1 kJ/mol)**

isomer: ΔH relative to the lowest isomer listed (kJ/mol)
- N#Cc1ccc([C@H]2CC[C@@H]([SiH3])C2=O)cc1: 0.0
- N#Cc1ccc([C@H]2CC[C@H]([SiH3])C2=O)cc1: 0.9

**C10H21OPSi (±1 kJ/mol)**

- C=C[C@H](O/C=C\P(C)C)[Si](C)(C)C: 5.8
- C=C[C@H](O/C=C/P(C)C)[Si](C)(C)C: 0.0

**C14H24F3NO5 (±1.4 kJ/mol)**

- O=C(COC(F)(F)F)N[C@H]1CCC[C@@H](OCCOCCO)CC1: 0.3
- O=C(COC(F)(F)F)N[C@H]1CCC[C@H](OCCOCCO)CC1: 0.0

**C10H16N2O (±2 kJ/mol)**

- CN(C)[C@H](N)OCc1ccccc1: 112.5
- CC(C)(C)c1cc2c([nH]1)CNCO2: 101.4
- NC[C@H](CO)Cc1ccc(N)cc1: 43.6
- COC[C@H](CN)Cc1ccncc1: 120.0
- C[C@]12CCCC[C@H]1N[C@@](O)(C#N)C2: 48.7
- CC(C)C[C@](N)(O)c1ccncc1: 37.7
- CC(C)c1cnc([C@H](C)O)c(N)c1: 16.7
- CC(C)(C)c1cc(N)nc(CO)c1: 0.0
- CC(C)(C)n1ncc2c1CCCO2: 122.5
- NC[C@H](CCO)c1ccc(N)cc1: 47.3
- CC(C)(C)[C@H]1OCCc2c[nH]nc21: 101.8
- CC[C@H](CN)c1ccc(CO)cn1: 67.8

**C8H10OS (±0.8 kJ/mol)**

- CC#C[C@H]1C=C([S@](C)=O)C1: 0.0
- CC#C[C@H]1C=C([S@@](C)=O)C1: 0.7

**C5H8BrNO2 (±0.8 kJ/mol)**

- NCCOC(=O)/C=C/Br: 0.0
- NCCOC(=O)/C=C\Br: 12.6

**C13H18F3N3O (±4 kJ/mol)**

- CN[C@H]1C[C@@H]1[C@H](CO)Nc1ccc(N)c(C(F)(F)F)c1: 48.3
- CCOc1cccnc1N(C)[C@]1(C(F)(F)F)CCNC1: 40.1
- C[C@H]1CC[C@H](N(C)c2cccnn2)[C@H](OC(F)(F)F)C1: 9.5
- COc1cc(NC[C@H]2CCNCN2)ccc1C(F)(F)F: 0.0

**C9H14S (±1.9 kJ/mol)**

- C=C(C)[C@H]1CCC=C1SC: 10.2
- C1CS[C@]23CCC[C@H]2[C@@H]3C1: 0.0